**Computed geometry (gas phase, Å, at the energy minimum)**

42
C15H22N2O3
H -2.1308 -2.3604 1.3645
H 1.7181 -3.4486 2.7897
C -0.4666 -0.2657 -2.3396
H -1.6030 3.8740 -3.4184
H 0.1949 -3.3292 3.6922
C -1.1729 4.1729 -1.3766
H 1.0270 -0.4438 0.6393
H 1.1346 0.3355 -3.6494
H 1.4414 0.4803 2.9073
C -1.6355 3.2683 -2.5136
H 3.3953 -1.8353 3.2460
C 2.6202 -1.1527 3.6196
O -1.9319 4.9789 -0.8747
N -0.8059 2.0996 -2.7164
H -1.7233 -3.4037 -0.0069
H 3.0359 -0.5788 4.4451
H 0.6732 -1.3623 -3.7816
H -0.2008 -2.3209 -1.8419
C 0.3785 -1.9552 2.0407
H -0.4272 -1.3247 2.4349
H 0.6526 3.2670 -1.4080
H 0.4728 4.5603 -0.2508
N 0.1257 4.0330 -1.0298
H -0.3454 -0.1172 -4.4904
H 2.9863 0.2994 2.0805
O -0.1492 -2.8998 1.1200
C -1.3264 -1.3181 -0.3184
C 0.9701 -2.7534 3.1921
C 1.4543 -1.0797 1.4139
C 2.1409 -0.2512 2.4967
H -2.4070 -0.0265 1.0048
H -2.1471 1.9699 -0.3885
H 2.1803 -1.7423 0.9338
C -1.8665 -0.1016 0.0697
C -1.7193 1.0351 -0.7228
C 0.2899 -0.3558 -3.6331
C -0.6357 -1.3780 -1.5313
H -0.6449 1.8833 -3.6848
C -1.4040 -2.5323 0.5634
H -2.6814 3.0233 -2.3167
O 1.5516 -1.9073 4.1646
C -1.0186 0.9640 -1.9253

Structure: Cc1cc(CO[C@@H]2CCCOC2)ccc1NCC(N)=O

25
C7H9BN2O5S
C -1.2212 -0.2265 -1.6119
O 0.8444 -0.5098 -2.3999
H 1.6795 -1.5954 -0.8478
C 0.5281 1.5942 0.8103
C -0.8819 -1.4509 0.6839
H -1.8467 -1.9608 0.6792
H 0.4097 -0.7141 3.9298
O -1.2764 -0.6449 3.1322
H 0.1527 1.6527 -3.9101
H -0.1413 -2.0986 1.1509
H 3.2759 0.9116 3.1361
O 1.3169 -0.4058 3.8076
N 0.6895 2.3570 -0.0459
C -0.5253 0.8006 -3.9036
H -0.2977 0.1751 -4.7655
C -0.3832 0.0389 -2.6425
H -2.2386 0.1076 -1.5116
H -1.5440 1.1667 -3.9948
B 1.4469 0.4308 2.7629
S -1.1374 -0.0986 1.8160
C 0.7814 -1.1145 -1.1922
N 0.3402 0.7041 1.8132
O 2.5974 1.0770 2.4793
C -0.4585 -0.9802 -0.6578
O -2.1104 0.7838 1.2823

Structure: Cc1cc(CS(=O)(=O)N(C#N)B(O)O)co1

41
C17H17N3O2S2
H -3.6338 3.0999 0.3181
C -0.3200 3.1571 -0.4306
C 2.2181 -2.8345 1.4097
H 2.4614 2.4393 0.4562
C -1.3607 1.1781 -1.3257
H 4.8138 -2.3746 0.0420
H 0.7209 1.6330 -1.5342
H 0.5598 3.7706 -0.2953
H -1.0857 -3.8167 -1.4635
H 3.3016 2.2137 -1.0788
C 4.1084 -1.5874 0.2431
S 1.1625 -3.7298 0.2288
N -3.8157 -0.5638 0.2645
C 2.3771 -0.2853 0.8481
C 3.3298 1.9828 -0.0120
C 3.3143 0.5156 0.2418
O -3.8850 -0.1385 -2.1716
H 1.6001 -2.5968 2.2716
C -2.4618 -2.3517 -0.7130
C -2.6413 -1.3650 0.2579
C -1.6333 -1.1640 1.1877
H -4.0380 -0.1495 1.1603
O -5.1466 1.3152 -0.5809
H 2.9572 -3.5781 1.7047
H 4.2202 2.4534 0.4068
H 1.4319 0.0398 1.2485
C 2.8789 -1.6218 0.8541
C -2.6753 2.7929 -0.0748
S -3.9892 0.5649 -0.9377
C -0.3172 -2.7837 0.2678
N 4.3596 -0.2915 -0.1275
H 5.1975 0.0254 -0.5773
N -0.4973 -1.8683 1.2146
C -1.2789 -3.0593 -0.7173
H -3.2305 -2.5266 -1.4507
H -1.6064 4.5105 0.6312
H -1.3125 0.2567 -1.8879
H -1.7425 -0.3995 1.9500
C -0.2285 1.9606 -1.1354
C -2.5738 1.6016 -0.7868
C -1.5393 3.5755 0.0939

Structure: Cc1cc(CSc2ccc(NS(=O)(=O)c3ccccc3)cn2)c[nH]1

29
C13H11ClN2O2
H -2.7260 1.1000 -0.0588
H 4.3177 1.6928 0.7777
C 2.2371 2.2072 0.5893
O 5.5521 -0.2946 -0.3224
C 3.3603 1.4395 0.3452
C -0.4311 0.3272 -1.4284
N -2.8320 -1.9778 1.2769
H -5.1259 0.1435 0.9882
H -4.1246 0.6621 2.3392
C 0.8866 0.7270 -0.8098
H 4.2597 -1.3902 -1.4093
H -4.8148 -0.9692 2.3307
C -2.4213 0.0800 0.1332
C 3.2597 0.3169 -0.4771
C -4.3817 -0.1903 1.7107
C 2.0377 -0.0263 -1.0422
O 0.0239 -2.3860 -0.7200
C 4.4462 -0.5186 -0.7572
C 1.0196 1.8450 0.0139
H -0.2272 -0.2945 -2.2998
H 1.9667 -0.9048 -1.6711
H -0.9674 1.2139 -1.7632
Cl -0.3519 2.8520 0.3420
N -1.7564 -2.5070 0.6795
H 0.0212 -3.2903 -0.3810
C -3.1667 -0.7231 1.0161
C -1.3076 -0.4390 -0.4744
C -1.0378 -1.7803 -0.1444
H 2.2840 3.0849 1.2165

Structure: Cc1cc(Cc2cc(C=O)ccc2Cl)c(O)nn1